# Bonds broken and formed, computed (isolated molecules, 298.15 K, bond dissociation enthalpies in kcal/mol, ±0.5 kcal/mol)

CCCC#CCBr + methane, C -> ethane, CC + CCC#CCBr
Broken: C-C in CCCC#CCBr 91.0, C-H in methane, C 104.7
Formed: C-C in ethane, CC 90.0, C-H in CCC#CCBr 102.5
ΔH = 195.7 - 192.5 = 3.2 kcal/mol

C#Cc1ccc(C(C)(C)C)cn1 + hydrogen chloride, Cl -> CC(C)(C)Cl + 2-ethynylpyridine, C#Cc1ccccn1
Broken: C-C in C#Cc1ccc(C(C)(C)C)cn1 99.7, Cl-H in hydrogen chloride, Cl 103.0
Formed: C-Cl in CC(C)(C)Cl 85.4, C-H in 2-ethynylpyridine, C#Cc1ccccn1 113.6
ΔH = 202.7 - 199.0 = 3.7 kcal/mol

N#CCNC(=O)CCN + water, O -> NCO + CC(=O)NCC#N
Broken: C-C in N#CCNC(=O)CCN 82.7, O-H in water, O 118.6
Formed: C-O in NCO 92.4, C-H in CC(=O)NCC#N 98.7
ΔH = 201.3 - 191.1 = 10.2 kcal/mol